A distorted molecule, computed positions (Å) and forces (kcal/mol/Å, ±0.2). Atoms in the order of the SMILES, hydrogens last

C=C[C@@H]1C=C[C@@H](C=O)C=C1:

Energy above the relaxed shape: 29.8 kcal/mol

20
positions, forces
C -1.450 -1.332 -2.867 16.8 71.5 39.1
C -0.727 -1.301 -1.704 -26.3 2.2 -11.7
C -0.540 0.007 -0.808 33.7 -36.9 -88.1
C 0.921 0.312 -0.797 45.0 12.9 59.3
C 1.606 0.471 0.412 -16.4 -18.0 -144.9
C 0.985 0.335 1.641 -29.4 -10.4 124.9
C 1.029 1.685 2.351 -49.8 20.1 -95.3
O 1.522 1.937 3.366 44.6 12.2 91.6
C -0.475 -0.065 1.657 51.9 -0.5 -43.9
C -1.051 -0.257 0.491 -124.4 -9.0 33.1
H -1.900 -0.343 -3.261 16.8 -43.6 12.1
H -1.507 -2.214 -3.432 -7.2 -21.2 -15.8
H -0.360 -2.281 -1.309 -0.4 26.1 -4.5
H -1.037 0.802 -1.379 -7.6 -2.6 8.5
H 1.499 0.378 -1.720 -9.9 0.7 3.7
H 2.650 0.636 0.351 19.9 5.4 3.0
H 1.544 -0.340 2.349 -7.1 10.1 -15.5
H 0.525 2.540 1.753 7.0 -23.6 7.2
H -0.946 -0.314 2.544 -16.6 -4.9 38.0
H -2.210 -0.546 0.507 59.6 9.6 -1.0

Bond to hydrogen, length, relaxed length, force on H away from its neighbour:
C1–H11 1.156 1.082 -48.0
C1–H12 1.049 1.080 26.7
C2–H13 1.119 1.085 -24.6
C3–H14 1.098 1.095 -2.9
C4–H15 1.091 1.083 -8.3
C5–H16 1.059 1.083 20.3
C6–H17 1.127 1.092 -19.3
C7–H18 1.159 1.106 -24.2
C9–H19 1.035 1.083 41.3
C10–H20 1.195 1.082 -60.2